**Enthalpies of isomers (computed, isolated molecules, 298.15 K, machine-learned potential, ±1.5 kJ/mol)**

C5H11NOS:

isomer             relative enthalpy (kJ/mol)
CON1CC[C@@H](S)C1  150
CS[C@@H]1NCCCO1    6
OCC[C@@H]1CCSN1    0

C3H5BrO3S:

isomer               relative enthalpy (kJ/mol)
CS(=O)(=O)C(=O)CBr   89
CS(=O)(=O)CC(=O)Br   41
O=C(OCBr)[C@@H](O)S  18
O=C(OCS)[C@@H](O)Br  3
O=C(OCS)OCBr         0

C8H14O5:

isomer                      relative enthalpy (kJ/mol)
COC(=O)COCOCCC(C)=O         173
COCCOC(=O)OCCC(C)=O         131
COCCC(=O)OC(=O)CCCO         122
COC(CCC(=O)O)(OC)C(C)=O     114
COC[C@@H](C)OC(=O)COC(C)=O  93
COC(=O)CC(=O)O[C@@H](C)CCO  58
COC(=O)COC(=O)OCC(C)C       52
COC[C@@H](C)OC(=O)CCC(=O)O  50
CC(=O)OCOC(=O)OCC(C)C       28
C[C@@H](CC(=O)O)OC(=O)CCCO  5
CC(C)(C)COC(=O)OCC(=O)O     0
C[C@@H](CCO)OC(=O)CCC(=O)O  0